# Computed geometry (isolated molecules, Å, at the energy minimum)

10
C3H5FO
C 0.15 1.53 0.11
H 0.68 0.35 -1.48
F -0.46 1.69 1.30
C -0.49 -0.88 -0.05
O 0.45 -1.94 0.06
H -1.00 -0.70 0.90
H -1.23 -1.22 -0.77
C 0.15 0.38 -0.54
H 0.63 2.45 -0.22
H 1.13 -1.66 0.69

Structure: OC/C=C\F